Vibrations (calculated, gas phase, harmonic)

O=C1C=C(CCl)C(=O)O1, C5H3ClO3

Frequencies (harmonic, cm-1): 62, 135, 154, 173, 266, 359, 422, 575, 627, 668, 701, 775, 802, 827, 886, 923, 947, 1019, 1172, 1202, 1239, 1292, 1364, 1475, 1704, 1832, 1898, 3088, 3140, 3264
Zero-point energy: 47.2 kcal/mol
Entropy at 298.15 K (vibrations below 60 cm^-1 counted as 60): 374.1 J/(mol K)
Rotational constants (GHz): 2.420, 0.914, 0.666

O=C1C=C(CO)C(=O)O1, C5H4O4

Frequencies (harmonic, cm-1): 88, 154, 159, 174, 244, 332, 367, 441, 582, 631, 688, 706, 780, 826, 897, 921, 1004, 1037, 1100, 1178, 1216, 1260, 1280, 1333, 1475, 1506, 1705, 1830, 1896, 3016, 3050, 3270, 3865
Zero-point energy: 55.8 kcal/mol
Entropy at 298.15 K (vibrations below 60 cm^-1 counted as 60): 369.4 J/(mol K)
Rotational constants (GHz): 2.666, 1.363, 0.907

O=C1C=C(Cc2ccccc2)C(=O)O1, C11H8O3

Frequencies (harmonic, cm-1): 23, 34, 59, 149, 170, 183, 241, 328, 364, 410, 410, 480, 558, 599, 628, 634, 684, 704, 713, 763, 779, 826, 848, 861, 887, 923, 937, 943, 990, 1008, 1010, 1020, 1050, 1102, 1168, 1174, 1200, 1203, 1228, 1252, 1298, 1332, 1363, 1398, 1468, 1489, 1536, 1635, 1656, 1691, 1830, 1895, 3044, 3083, 3173, 3173, 3190, 3200, 3211, 3252
Zero-point energy: 103.6 kcal/mol
Entropy at 298.15 K (vibrations below 60 cm^-1 counted as 60): 443.7 J/(mol K)
Rotational constants (GHz): 1.457, 0.382, 0.339

O=C1C=C([SiH3])C(=O)O1, C4H4O3Si

Frequencies (harmonic, cm-1): 107, 131, 136, 166, 308, 354, 452, 554, 630, 640, 707, 727, 764, 802, 917, 917, 932, 954, 958, 961, 1133, 1248, 1295, 1636, 1825, 1891, 2274, 2287, 2292, 3242
Zero-point energy: 44.7 kcal/mol
Entropy at 298.15 K (vibrations below 60 cm^-1 counted as 60): 365.5 J/(mol K)
Rotational constants (GHz): 3.340, 1.263, 0.926

O=C1C=CC(=O)O1, C4H2O3

Frequencies (harmonic, cm-1): 164, 268, 406, 563, 638, 639, 713, 780, 854, 880, 925, 979, 1077, 1087, 1287, 1342, 1637, 1836, 1900, 3252, 3271
Zero-point energy: 35.0 kcal/mol
Entropy at 298.15 K (vibrations below 60 cm^-1 counted as 60): 304.0 J/(mol K)
Rotational constants (GHz): 6.894, 2.482, 1.825

C#C[C@@H]1C[C@H](Br)OC1=O, C6H5BrO2

Frequencies (harmonic, cm-1): 60, 75, 131, 187, 294, 307, 385, 444, 522, 607, 656, 667, 673, 706, 781, 843, 888, 978, 1036, 1062, 1112, 1151, 1205, 1222, 1285, 1323, 1343, 1372, 1489, 1878, 2185, 3072, 3096, 3166, 3171, 3464
Zero-point energy: 61.2 kcal/mol
Entropy at 298.15 K (vibrations below 60 cm^-1 counted as 60): 391.1 J/(mol K)
Rotational constants (GHz): 1.693, 0.901, 0.735